Calculated bond dissociation enthalpies of CC(N)(C#N)CN (isolated molecules, 298.15 K, ±1.8 kJ/mol)

bond: radicals formed | bond dissociation enthalpy (kJ/mol)
C-C: C[C](N)CN + [C]#N | 470.3
N-H: CC([NH])(C#N)CN + [H] (hydrogen atom) | 434.4
C-H: [CH2]C(N)(C#N)CN + [H] (hydrogen atom) | 432.8
N-H: CC(N)(C#N)C[NH] + [H] (hydrogen atom) | 424.1
C-H: CC(N)(C#N)[CH]N + [H] (hydrogen atom) | 393.5
C-N: [CH2]C(C)(N)C#N + [NH2] (amino radical) | 375.9
C-N: C[C](C#N)CN + [NH2] (amino radical) | 333.4
C-C: [CH3] (methyl radical) + N#C[C](N)CN | 313.5
C-C: C[C](N)C#N + [CH2]N | 290.0